Heats of reaction (computed, isolated molecules, 298.15 K, from a machine-learned potential, ±0.03 eV)

reaction,type,heat of reaction (eV)
CC(=O)CC(Br)Cc1ccc([N+](=O)[O-])cc1 + chlorine (ClCl) -> O=C(CCl)CC(Br)Cc1ccc([N+](=O)[O-])cc1 + hydrogen chloride (Cl),chlorination of a saturated carbon,-1.038
CC(=O)CC(Br)Oc1ccccc1 + chlorine (ClCl) -> CC(=O)CC(Br)Oc1ccccc1Cl + hydrogen chloride (Cl),chlorination of the aromatic ring,-1.184
CC(=O)CC(Br)c1ccco1 + methane (C) -> BrCc1ccco1 + 2-butanone (CCC(C)=O),exchange of groups with methane,0.198